# Computed vibrations of CN(C)c1cnncn1, C5H8N4 (gas phase, harmonic)

Harmonic vibrations (cm^-1): 66, 100, 113, 129, 224, 264, 390, 392, 491, 554, 567, 672, 798, 812, 893, 974, 993, 1015, 1051, 1093, 1134, 1165, 1192, 1222, 1268, 1329, 1366, 1436, 1448, 1478, 1492, 1501, 1511, 1515, 1544, 1574, 1618, 3018, 3025, 3099, 3115, 3150, 3173, 3194, 3209
Zero-point energy: 86.3 kcal/mol
Entropy at 298.15 K (vibrations below 60 cm^-1 counted as 60): 384.3 J/(mol K)
Rotational constants (GHz): 3.743, 1.297, 0.976